## Deprotonation enthalpies of CC(C)(C)C(N)C(=O)NCC(=O)O, calculated (isolated molecules, 298.15 K, ±0.6 kcal/mol)

ion formed	atom	deprotonation enthalpy (kcal/mol)
CC(C)(C)C(N)C(=O)NCC(=O)[O-]	O	330.2
CC(C)(C)C(N)C(=O)[N-]CC(=O)O	N	335.2
CC(C)(C)[C-](N)C(=O)NCC(=O)O	C	355.7
CC(C)(C)C(N)C(=O)N[CH-]C(=O)O	C	356.8